## Calculated geometry (isolated molecules, Å, at the energy minimum)

40
C11H16FNO8S3
O 1.5179 -1.0413 0.8061
H 0.1089 2.1827 -1.4881
O -2.8146 -2.7776 -3.9604
C -0.9318 -0.2024 -4.1609
H -1.3277 0.5849 -0.4723
H 2.5738 0.4358 -1.1075
S -2.9132 -3.4694 -2.7188
H -0.9019 -1.2727 -4.3467
H 2.8162 4.8300 5.1479
H 3.1082 4.3745 6.8480
O 1.1609 1.3957 2.2387
H -2.1910 -2.9961 -0.5202
C 1.8270 3.0539 5.7832
H -1.1681 -4.7484 -3.3081
C -0.1522 -0.5209 -1.9357
C 2.9902 4.0026 5.8354
C 1.3714 1.9489 3.4062
O -4.1694 -3.8121 -2.1406
O -1.1003 0.0633 -2.7632
H -0.1541 0.0574 3.1038
C 0.6572 1.4488 -0.9023
C -0.2945 0.2832 -0.6216
H 3.8964 3.4929 5.5100
H -1.8056 0.2223 -4.6415
O 1.1327 2.7937 6.7401
C -2.0448 -2.5155 -1.4843
H -2.5255 -1.5382 -1.4859
H 2.1474 1.4621 -2.4997
F -1.0691 1.4046 1.9350
C 1.7591 0.7997 -1.7297
H -2.1209 -5.4740 -2.0994
N -2.0838 -4.8600 -2.8986
O -0.9028 -1.5506 1.1750
H 1.0428 1.9315 -0.0096
C 1.5676 2.4461 4.4857
S 0.1497 -0.6387 0.8465
C 0.0013 0.6141 2.1790
O 1.1577 -0.3383 -2.3705
H -0.0243 0.2732 -4.5262
S -0.2908 -2.3456 -1.8485
SMILES: CO[C@@]1(SCS(N)(=O)=O)OCC[C@@H]1S(=O)(=O)[C@H](F)OC#CC(C)=O

40
C11H16FNO8S3
C -0.6572 0.9329 -1.5578
O 2.5114 1.5291 3.1055
C 0.4470 2.1440 2.2561
C -2.6491 1.9657 0.9162
O -3.6254 0.6702 -1.1171
C -0.7472 1.9864 2.1980
O 1.8489 0.1084 0.2369
C -1.1434 0.0464 -0.4014
H -3.1280 -3.4246 -2.1387
H 0.4319 0.1832 -3.3176
C -0.8927 -1.4057 -0.8971
H -1.6304 -2.9638 -2.9862
S -0.1283 -2.4941 0.3823
S 2.5615 -1.1042 0.5229
O -0.0257 -1.2790 -1.9773
H 0.2676 1.4203 -1.2609
O -2.0278 1.7668 2.1695
H 3.6275 3.1559 1.5248
O -3.2889 -0.5824 1.0230
C 2.5553 3.1579 1.3569
H 1.7190 -2.4672 -1.1607
H 3.4566 -1.6348 2.4652
O -2.1246 -1.9277 -1.2560
H 2.2574 -0.4721 2.6319
O 3.8825 -1.3103 0.0180
H -1.3916 1.6751 -1.8628
H 2.3394 2.8185 0.3438
S -2.8515 0.3544 0.0425
C -0.3964 -0.0790 -2.6673
H -1.2961 -0.2580 -3.2581
C -2.0912 -3.1330 -2.0146
C 1.6008 -2.4788 -0.0807
H -2.0824 2.6739 0.3096
N 2.5581 -1.3077 2.1394
C 1.8937 2.2199 2.3175
H 2.0590 -3.3761 0.3311
H -1.5462 -3.9098 -1.4802
H -0.5652 0.2124 0.5044
F -3.8777 2.4251 1.1667
H 2.1493 4.1621 1.4723
SMILES: CO[C@@]1(SCS(N)(=O)=O)OCC[C@H]1S(=O)(=O)[C@@H](F)OC#CC(C)=O

40
C11H16FNO8S3
O -2.9892 -1.7021 -1.1395
H -0.4287 -2.8664 -1.5271
O -2.7802 0.9581 0.2191
C -1.2233 -3.5222 0.3849
H 1.7951 1.6543 1.3199
C -0.8837 4.3450 -0.4930
H -2.1175 5.2954 -1.9386
H -0.9297 6.3662 -1.1439
H 1.7262 -2.1575 2.6409
C -1.6234 5.5443 -0.9999
H -0.0349 -4.8413 1.6674
C 1.9941 -0.2071 -1.5562
C -2.2132 2.1006 -0.0356
F -2.4243 -0.7412 1.5965
C -1.6565 3.1485 -0.2464
H 1.2717 -0.4503 2.8436
H 1.1295 2.5762 0.0832
C -1.8658 -0.0546 0.5926
O 0.3167 4.3443 -0.2862
S -1.7115 -1.1133 -0.8955
S 2.1987 -1.8759 -0.9299
H 0.9636 0.0399 -1.7943
C -0.6026 -2.4642 -0.5253
O 1.1227 -3.4797 0.6525
H -0.8969 0.3568 0.8627
O 2.9322 2.1685 -1.5923
C 1.5995 -1.2042 2.1340
S 2.6914 1.1534 -0.6168
N 1.4710 1.6542 0.3622
C 0.7625 -2.2180 0.1493
H -2.3997 5.8217 -0.2874
O 3.7374 0.6558 0.2210
H -1.6142 -3.0605 1.2883
C -0.0040 -4.3738 0.6868
H -2.0194 -4.0707 -0.1085
H 0.1499 -5.1396 -0.0735
H 2.5756 -0.1889 -2.4778
O -1.1062 -0.2514 -1.8661
H 2.5358 -0.9047 1.6657
O 0.5515 -1.2956 1.1631
SMILES: CO[C@@]1(SCS(N)(=O)=O)OCC[C@H]1S(=O)(=O)[C@H](F)OC#CC(C)=O

24
C10H12O2
H -2.4062 -0.0863 3.6167
C 2.4545 -1.5081 -1.5712
C 0.3656 -0.4312 -1.0607
C -0.9325 2.0690 1.2499
C 0.4850 -2.0742 -2.8167
H 2.4210 -2.9501 -3.1596
H -2.9056 1.8723 2.1311
C 1.7245 -0.5966 -0.8084
C -2.0398 1.2481 1.8894
H 0.9413 1.8430 0.2153
H 3.5092 -1.6329 -1.3698
O -0.4405 0.4298 -0.3817
O -0.5631 0.6978 3.7027
H -1.3089 -1.0260 -2.2455
H -0.4763 2.7168 1.9986
H -0.0031 -2.6445 -3.5945
H 2.2199 -0.0338 -0.0330
C -1.6368 0.5651 3.1650
C -0.2534 -1.1736 -2.0681
C 0.1577 1.2130 0.6438
H -1.3536 2.7029 0.4698
H -2.4107 0.4840 1.2017
H 0.6052 0.5638 1.3986
C 1.8467 -2.2480 -2.5733
SMILES: O=CCCCOc1ccccc1